Molecules relaxed and distorted: computed positions (bohr); atoms in the order of the SMILES, hydrogens last

COC/C=C\C(F)(F)F:

Relaxed:
16
positions
C -3.375 -3.519 -2.329
O -1.211 -3.249 -0.802
C -0.361 -0.725 -0.763
C 1.930 -0.650 0.891
C 2.912 1.357 2.048
C 1.826 3.957 1.907
F 3.611 5.699 2.314
F 0.782 4.465 -0.344
F 0.019 4.332 3.647
H -4.940 -2.372 -1.615
H -3.910 -5.499 -2.282
H -2.982 -2.963 -4.282
H 0.121 -0.101 -2.681
H -1.845 0.531 -0.061
H 2.852 -2.460 1.134
H 4.577 1.195 3.215

0.0438 hartree higher:
16
positions
C -3.445 -3.440 -2.380
O -1.108 -3.236 -0.792
C -0.245 -0.750 -0.852
C 1.881 -0.522 0.938
C 2.882 1.330 1.996
C 1.805 4.064 2.010
F 3.543 5.758 2.307
F 0.833 4.536 -0.280
F -0.023 4.352 3.666
H -5.007 -2.369 -1.534
H -3.920 -5.564 -2.286
H -2.987 -3.045 -4.174
H 0.160 -0.148 -2.617
H -1.891 0.444 0.003
H 2.878 -2.460 1.301
H 4.588 1.241 3.085

C=CCC(=S)CN(C)C:

0.0108 hartree higher:
22
positions
C -3.811 1.889 -3.333
C -4.295 -0.191 -2.002
C -3.315 -0.517 0.577
C -1.418 -2.551 0.797
S -1.901 -5.397 1.825
C 1.103 -1.751 -0.279
N 1.925 0.687 0.685
C 4.063 1.602 -0.771
C 2.598 0.482 3.341
H -2.793 3.455 -2.502
H -4.427 2.075 -5.269
H -5.299 -1.754 -2.868
H -2.725 1.195 1.426
H -5.055 -1.212 1.844
H 0.852 -1.570 -2.323
H 2.494 -3.253 0.069
H 5.694 0.315 -0.675
H 4.649 3.438 -0.049
H 3.515 1.818 -2.742
H 4.146 -0.872 3.652
H 3.180 2.323 4.047
H 0.971 -0.152 4.434

Relaxed:
22
positions
C -3.811 1.889 -3.333
C -4.295 -0.191 -2.002
C -3.473 -0.579 0.692
C -1.418 -2.551 0.797
S -1.901 -5.397 1.825
C 1.103 -1.751 -0.279
N 1.925 0.687 0.685
C 4.063 1.602 -0.771
C 2.598 0.482 3.341
H -2.793 3.455 -2.502
H -4.427 2.075 -5.269
H -5.299 -1.754 -2.868
H -2.725 1.195 1.426
H -5.055 -1.212 1.844
H 0.852 -1.570 -2.323
H 2.494 -3.253 0.069
H 5.694 0.315 -0.675
H 4.649 3.438 -0.049
H 3.515 1.818 -2.742
H 4.146 -0.872 3.652
H 3.180 2.323 4.047
H 0.971 -0.152 4.434

CC(=O)NCOC(=O)OCC(F)F:

Relaxed:
22
positions
C -5.079 -3.720 3.966
C -3.521 -1.368 4.351
O -4.292 0.447 5.520
N -1.133 -1.445 3.336
C 0.490 0.680 3.434
O 0.269 2.283 1.228
C 1.139 1.221 -0.863
O 2.009 -0.882 -1.042
O 0.891 2.864 -2.759
C 1.671 1.934 -5.164
C 4.510 2.035 -5.434
F 5.104 1.137 -7.761
F 5.310 4.463 -5.312
H -5.353 -4.626 5.790
H -6.924 -3.168 3.252
H -4.210 -5.061 2.674
H -0.626 -2.893 2.218
H 2.446 0.081 3.589
H -0.079 1.881 4.988
H 1.033 0.002 -5.442
H 0.829 3.190 -6.550
H 5.519 0.942 -4.018

0.0132 hartree higher:
22
positions
C -5.013 -3.738 3.963
C -3.481 -1.360 4.343
O -4.292 0.449 5.547
N -1.092 -1.426 3.377
C 0.492 0.660 3.440
O 0.255 2.277 1.187
C 1.088 1.208 -0.866
O 2.081 -0.899 -1.081
O 0.895 2.927 -2.750
C 1.635 2.001 -5.213
C 4.556 2.022 -5.402
F 5.138 1.083 -7.799
F 5.312 4.502 -5.338
H -5.403 -4.636 5.843
H -6.912 -3.159 3.274
H -4.159 -5.092 2.643
H -0.618 -2.937 2.229
H 2.459 0.084 3.594
H -0.082 1.894 5.011
H 0.971 0.053 -5.511
H 0.854 3.173 -6.513
H 5.555 0.918 -4.001

CP(C)/C(O)=C/C(=O)CB(O)O:

0.0741 hartree higher:
24
positions
C 1.186 -1.040 7.025
P 0.336 -3.062 4.492
C -3.157 -2.705 4.484
C 1.098 -0.830 1.815
O 3.543 -0.315 1.902
C -0.252 -0.385 -0.033
C 0.696 1.173 -2.285
O 2.941 1.954 -2.162
C -1.000 1.869 -4.269
B 0.097 1.676 -7.090
O 2.651 1.944 -7.262
O -1.229 1.273 -8.954
H 0.652 -1.914 8.962
H 0.199 0.868 7.043
H 3.056 -0.637 7.057
H -3.976 -3.663 2.789
H -3.771 -0.716 4.200
H -3.919 -3.532 6.028
H 4.092 0.727 0.618
H -2.216 -0.976 -0.259
H -1.482 3.861 -4.061
H -2.740 0.805 -4.210
H 3.640 2.215 -5.654
H -0.250 1.212 -10.516

Relaxed:
24
positions
C 1.098 -1.002 7.111
P 0.275 -3.104 4.477
C -3.164 -2.716 4.405
C 1.206 -1.010 1.893
O 3.597 -0.267 2.068
C -0.289 -0.366 -0.113
C 0.674 1.165 -2.143
O 2.906 1.943 -2.137
C -1.034 1.870 -4.294
B 0.278 1.755 -6.992
O 2.792 2.089 -7.306
O -1.242 1.364 -9.032
H 0.574 -1.925 8.875
H 0.137 0.815 6.977
H 3.131 -0.700 7.112
H -3.967 -3.751 2.820
H -3.734 -0.739 4.300
H -3.919 -3.542 6.133
H 3.935 0.749 0.523
H -2.225 -0.993 -0.180
H -1.539 3.858 -4.001
H -2.791 0.803 -4.246
H 3.591 2.308 -5.674
H -0.293 1.398 -10.577